## Calculated geometry (isolated molecules, Å, at the energy minimum)

23
C9H13F
C 2.089 0.499 -1.650
H 1.259 -0.954 1.354
H -2.436 1.353 0.947
H -3.474 -0.132 1.115
C -1.552 -0.236 2.230
H -0.799 -0.704 -1.819
H 2.647 0.783 0.382
C -1.319 -0.547 0.778
C 0.862 0.607 -2.162
C -2.488 0.301 1.181
C -0.138 0.069 0.079
H 1.012 -1.720 -0.207
C 2.356 -0.042 -0.276
F -1.338 1.208 -1.634
H -1.906 -1.025 2.875
H -0.873 0.463 2.698
H 0.024 1.077 0.478
H 3.211 -0.719 -0.307
H 0.710 0.993 -3.162
C 1.133 -0.752 0.290
C -0.373 0.219 -1.413
H -1.546 -1.560 0.466
H 2.939 0.815 -2.241
SMILES: F[C@H]1C=CCC[C@@H]1C1CC1

26
C10H15F
C 0.276 -2.268 1.566
H 0.418 -2.099 -0.567
C 1.047 2.212 -2.155
H 0.489 0.464 1.035
H -0.106 2.530 -0.322
C -1.696 -0.800 1.978
H -1.962 0.669 0.414
C -0.196 1.989 -1.266
H -1.178 2.181 -1.694
H 1.572 3.160 -2.067
C 0.662 -1.520 0.329
C 0.024 -0.146 0.251
H -1.535 0.008 2.698
F 2.056 -1.388 0.323
H 0.911 -3.101 1.836
C -0.779 -1.939 2.312
C 0.255 0.521 -1.088
H -1.907 -0.990 -0.156
C -1.464 -0.290 0.560
H 2.271 0.295 -2.109
H -2.733 -1.115 2.106
H -0.991 -2.511 3.208
C 1.678 0.968 -1.495
H -0.182 -0.093 -1.882
H 2.255 1.237 -0.611
H 0.816 2.029 -3.203
SMILES: F[C@H]1C=CCC[C@@H]1C1CCC1

27
C12H13FO
H -1.584 -0.522 -0.610
C 0.692 0.607 -0.310
H 2.496 1.027 -3.707
H -0.332 0.096 3.438
C -3.200 -1.304 2.263
O 0.362 0.454 1.057
C -2.255 -0.843 3.179
H 2.157 -0.925 -0.466
H 0.519 -1.493 -0.772
H 0.449 -0.433 -2.953
H -3.663 -1.533 0.184
C 2.263 1.829 -1.793
C 1.415 -0.434 -2.438
H -2.441 -0.931 4.240
H 1.990 -1.249 -2.880
H 1.348 2.628 -0.014
C 1.211 -0.671 -0.945
H 2.790 2.741 -2.037
H -0.177 0.980 -0.864
C 2.109 0.869 -2.707
C -1.074 -0.268 2.742
C -1.757 -0.601 0.452
C 1.751 1.688 -0.393
C -2.942 -1.179 0.907
C -0.821 -0.142 1.375
F 2.816 1.358 0.446
H -4.121 -1.752 2.606
SMILES: F[C@H]1C=CCC[C@H]1Oc1ccccc1

27
C12H13FO
C 2.395 -2.450 1.412
C 0.601 -1.046 0.630
H -2.704 1.878 0.000
C -1.785 1.687 0.557
H -1.820 -0.389 0.011
C -1.137 0.460 -0.049
C 1.754 -1.223 1.396
C -0.777 0.687 -1.514
H 2.402 -4.472 0.674
H -0.786 -1.992 -0.734
H 3.285 -2.576 2.013
H 0.112 4.015 -1.182
H 0.361 -4.148 -0.687
C -0.286 2.065 -1.810
C 1.900 -3.516 0.663
H 0.119 2.229 -2.800
O 0.043 0.198 0.701
C 0.756 -3.333 -0.098
C -0.869 2.899 0.466
C -0.304 3.052 -0.912
H 2.122 -0.387 1.974
C 0.098 -2.103 -0.124
H -1.418 3.802 0.736
F -1.925 0.429 -2.276
H -0.034 -0.049 -1.822
H -2.055 1.478 1.591
H -0.050 2.807 1.183
SMILES: F[C@H]1C=CCC[C@@H]1Oc1ccccc1